Conformers, computed (isolated molecules, atoms numbered as in the SMILES, hydrogens last, from a machine-learned potential, ±0.4 kJ/mol):

NC(=O)[C@@H]1S[C@@H]2CC[C@@H](OCOC(=O)C3CC3)[C@]21C(F)F

| conformer | shape | ΔE (kJ/mol) |
| --- | --- | --- |
| 1 | H22-N1-C2-O3 -4°; N1-C2-C4-S5 -149°; C8-C9-O10-C11 -157°; C9-O10-C11-O12 -176°; O10-C11-O12-C13 88°; hydrogen bond N1-H···O14 2.01 Å | 0.00 |
| 2 | H22-N1-C2-O3 -1°; N1-C2-C4-S5 10°; C8-C9-O10-C11 -166°; C9-O10-C11-O12 180°; O10-C11-O12-C13 79° | 6.90 |
| 3 | H22-N1-C2-O3 -1°; N1-C2-C4-S5 12°; C8-C9-O10-C11 -161°; C9-O10-C11-O12 74°; O10-C11-O12-C13 170° | 7.46 |
| 4 | H22-N1-C2-O3 -5°; N1-C2-C4-S5 19°; C8-C9-O10-C11 -167°; C9-O10-C11-O12 76°; O10-C11-O12-C13 -101° | 11.88 |
| 5 | H22-N1-C2-O3 177°; N1-C2-C4-S5 15°; C8-C9-O10-C11 -85°; C9-O10-C11-O12 -73°; O10-C11-O12-C13 172° | 16.20 |

NC(=O)[C@@H]1S[C@@H]2CC[C@H](OCOC(=O)C3CC3)[C@@]21C(F)F

| conformer | shape | ΔE (kJ/mol) |
| --- | --- | --- |
| 1 | H22-N1-C2-O3 23°; N1-C2-C4-S5 -156°; C8-C9-O10-C11 54°; C9-O10-C11-O12 -84°; O10-C11-O12-C13 -76°; hydrogen bond N1-H···O14 2.21 Å | 0.00 |
| 2 | H22-N1-C2-O3 -165°; N1-C2-C4-S5 3°; C8-C9-O10-C11 153°; C9-O10-C11-O12 -68°; O10-C11-O12-C13 -82° | 8.08 |
| 3 | H22-N1-C2-O3 20°; N1-C2-C4-S5 -157°; C8-C9-O10-C11 58°; C9-O10-C11-O12 -132°; O10-C11-O12-C13 93° | 17.59 |
| 4 | H22-N1-C2-O3 17°; N1-C2-C4-S5 -160°; C8-C9-O10-C11 78°; C9-O10-C11-O12 73°; O10-C11-O12-C13 -178° | 18.03 |
| 5 | H22-N1-C2-O3 161°; N1-C2-C4-S5 -158°; C8-C9-O10-C11 102°; C9-O10-C11-O12 -70°; O10-C11-O12-C13 179° | 19.10 |

NC(=O)[C@@H]1S[C@H]2CCC[C@@H]2[C@@]2(O)CCN[C@@H]12

| conformer | shape | ΔE (kJ/mol) |
| --- | --- | --- |
| 1 | H17-N1-C2-O3 -11°; N1-C2-C4-S5 -87°; C10-C11-O12-H28 -87°; C2 on C4 axial; C7 on C6 equatorial; C9 on C10 equatorial; O12 on C11 axial; C13 on C11 equatorial; N15 on C16 axial; hydrogen bond O12-H···O3 1.80 Å | 0.00 |
| 2 | H17-N1-C2-O3 -164°; N1-C2-C4-S5 -85°; C10-C11-O12-H28 -89°; C2 on C4 axial; C7 on C6 equatorial; C9 on C10 equatorial; O12 on C11 axial; C13 on C11 equatorial; N15 on C16 axial; hydrogen bond O12-H···O3 1.79 Å | 7.13 |
| 3 | H17-N1-C2-O3 4°; N1-C2-C4-S5 28°; C10-C11-O12-H28 -169° | 14.68 |
| 4 | H17-N1-C2-O3 4°; N1-C2-C4-S5 29°; C10-C11-O12-H28 -169° | 15.85 |

NC(=O)[C@@H]1S[C@H]2CCC[C@@H]2[C@@]2(O)CCN[C@H]12

| conformer | shape | ΔE (kJ/mol) |
| --- | --- | --- |
| 1 | H17-N1-C2-O3 -172°; N1-C2-C4-S5 -28°; C10-C11-O12-H28 -144°; C2 on C4 axial; C7 on C6 equatorial; C9 on C10 equatorial; O12 on C11 axial; C13 on C11 equatorial; N15 on C16 equatorial; hydrogen bond O12-H···O3 2.01 Å; hydrogen bond N15-H···O3 2.10 Å | 0.00 |
| 2 | H17-N1-C2-O3 -173°; N1-C2-C4-S5 -96°; C10-C11-O12-H28 -85°; C2 on C4 axial; C7 on C6 equatorial; C9 on C10 equatorial; O12 on C11 axial; C13 on C11 equatorial; N15 on C16 equatorial; hydrogen bond O12-H···O3 1.73 Å | 1.41 |
| 3 | H17-N1-C2-O3 12°; N1-C2-C4-S5 -167°; C10-C11-O12-H28 -54°; C2 on C4 axial; C7 on C6 equatorial; C9 on C10 equatorial; O12 on C11 axial; C13 on C11 equatorial; N15 on C16 equatorial; hydrogen bond N1-H···N15 2.11 Å; hydrogen bond O12-H···O3 2.16 Å | 9.23 |
| 4 | H17-N1-C2-O3 -11°; N1-C2-C4-S5 165°; C10-C11-O12-H28 -140°; C2 on C4 axial; C7 on C6 equatorial; C9 on C10 equatorial; O12 on C11 axial; C13 on C11 equatorial; N15 on C16 equatorial; hydrogen bond N1-H···N15 2.01 Å | 16.53 |

NC(=O)[C@@H]1S[C@H]2CCC[C@H]2[C@@]2(O)CCN[C@@H]12

| conformer | shape | ΔE (kJ/mol) |
| --- | --- | --- |
| 1 | H17-N1-C2-O3 -167°; N1-C2-C4-S5 -44°; C10-C11-O12-H28 -118°; hydrogen bond O12-H···O3 1.89 Å | 0.00 |
| 2 | H17-N1-C2-O3 -7°; N1-C2-C4-S5 -40°; C10-C11-O12-H28 -125°; C2 on C4 axial; C7 on C6 equatorial; C9 on C10 axial; O12 on C11 axial; C13 on C11 equatorial; N15 on C16 axial; hydrogen bond O12-H···O3 1.94 Å | 4.81 |
| 3 | H17-N1-C2-O3 1°; N1-C2-C4-S5 31°; C10-C11-O12-H28 -164°; C2 on C4 equatorial; C7 on C6 axial; C9 on C10 equatorial; O12 on C11 equatorial; C13 on C11 axial; N15 on C16 equatorial; hydrogen bond O12-H···N15 2.17 Å | 5.66 |
| 4 | H17-N1-C2-O3 -167°; N1-C2-C4-S5 -51°; C10-C11-O12-H28 -164°; C2 on C4 equatorial; C7 on C6 axial; C9 on C10 equatorial; O12 on C11 equatorial; C13 on C11 axial; N15 on C16 equatorial; hydrogen bond O12-H···N15 2.16 Å; hydrogen bond N15-H···O3 2.21 Å | 6.68 |
| 5 | H17-N1-C2-O3 -1°; N1-C2-C4-S5 23°; C10-C11-O12-H28 -72° | 7.63 |

NC(=O)[C@@H]1SCC[C@@H](F)[C@@H]1N

| conformer | shape | ΔE (kJ/mol) |
| --- | --- | --- |
| 1 | H12-N1-C2-O3 -2°; N1-C2-C4-S5 -44°; C8-C10-N11-H21 -81°; C2 on C4 equatorial; F9 on C8 axial; N11 on C10 axial | 0.00 |
| 2 | H12-N1-C2-O3 -6°; N1-C2-C4-S5 -48°; C8-C10-N11-H21 60°; C2 on C4 axial; F9 on C8 equatorial; N11 on C10 equatorial; hydrogen bond N11-H···O3 2.19 Å | 0.94 |
| 3 | H12-N1-C2-O3 8°; N1-C2-C4-S5 179°; C8-C10-N11-H21 161°; C2 on C4 axial; F9 on C8 equatorial; N11 on C10 equatorial; hydrogen bond N1-H···N11 1.99 Å | 9.02 |
| 4 | H12-N1-C2-O3 -174°; N1-C2-C4-S5 87°; C8-C10-N11-H21 56°; C2 on C4 equatorial; F9 on C8 axial; N11 on C10 axial; hydrogen bond N1-H···N11 2.02 Å | 9.33 |
| 5 | H12-N1-C2-O3 -7°; N1-C2-C4-S5 -47°; C8-C10-N11-H21 -74°; C2 on C4 axial; F9 on C8 equatorial; N11 on C10 equatorial; hydrogen bond N11-H···O3 2.17 Å | 14.20 |